Conformers, calculated (gas phase, atoms numbered as in the SMILES, hydrogens last, ±0.4 kJ/mol)

FC(F)(F)O/C(=C\C1CC1)C1CC1:

| conformer | shape | ΔE (kJ/mol) |
| --- | --- | --- |
| 1 | F1-C2-O5-C6 -77°; C2-O5-C6-C7 -123°; C6-C7-C8-C9 147°; O5-C6-C11-C12 -165° | 0.00 |
| 2 | F1-C2-O5-C6 75°; C2-O5-C6-C7 129°; C6-C7-C8-C9 -133°; O5-C6-C11-C12 166° | 9.03 |
| 3 | F1-C2-O5-C6 -164°; C2-O5-C6-C7 131°; C6-C7-C8-C9 -36°; O5-C6-C11-C12 -72° | 11.20 |
| 4 | F1-C2-O5-C6 76°; C2-O5-C6-C7 132°; C6-C7-C8-C9 -129°; O5-C6-C11-C12 -75° | 11.31 |

CC(=O)Nc1ccc(F)o1:

| conformer | shape | ΔE (kJ/mol) |
| --- | --- | --- |
| 1 | C1-C2-N4-C5 -179°; C2-N4-C5-C6 -1° | 0.00 |
| 2 | C1-C2-N4-C5 -174°; C2-N4-C5-C6 -92° | 6.31 |
| 3 | C1-C2-N4-C5 0°; C2-N4-C5-C6 0° | 11.50 |
| 4 | C1-C2-N4-C5 -1°; C2-N4-C5-C6 -179° | 16.94 |

CC[Si](C)(C)c1ncsc1C#N:

| conformer | shape | ΔE (kJ/mol) |
| --- | --- | --- |
| 1 | C1-C2-Si3-C4 -175°; C2-Si3-C6-N7 121° | 0.00 |
| 2 | C1-C2-Si3-C4 -175°; C2-Si3-C6-N7 4° | 0.35 |
| 3 | C1-C2-Si3-C4 62°; C2-Si3-C6-N7 -118° | 1.31 |

CP(C)[C@H]1O[C@@H]1c1ccc(N)cc1:

| conformer | shape | ΔE (kJ/mol) |
| --- | --- | --- |
| 1 | C1-P2-C4-O5 63°; O5-C6-C7-C8 158°; C9-C10-N11-H24 26° | 0.00 |
| 2 | C1-P2-C4-O5 84°; O5-C6-C7-C8 161°; C9-C10-N11-H24 -27° | 2.89 |
| 3 | C1-P2-C4-O5 -158°; O5-C6-C7-C8 158°; C9-C10-N11-H24 -157° | 7.26 |

O=C/C=C/[C@H](O)Br:

| conformer | shape | ΔE (kJ/mol) |
| --- | --- | --- |
| 1 | O1-C2-C3-C4 -180°; C3-C4-C5-O6 2°; C4-C5-O6-H12 178° | 0.00 |
| 2 | O1-C2-C3-C4 -179°; C3-C4-C5-O6 -132°; C4-C5-O6-H12 180° | 1.87 |
| 3 | O1-C2-C3-C4 1°; C3-C4-C5-O6 3°; C4-C5-O6-H12 179° | 6.44 |
| 4 | O1-C2-C3-C4 -179°; C3-C4-C5-O6 144°; C4-C5-O6-H12 175° | 8.58 |
| 5 | O1-C2-C3-C4 -178°; C3-C4-C5-O6 -126°; C4-C5-O6-H12 66° | 17.33 |

O=C/C=C\[C@H](O)Br:

| conformer | shape | ΔE (kJ/mol) |
| --- | --- | --- |
| 1 | O1-C2-C3-C4 1°; C3-C4-C5-O6 24°; C4-C5-O6-H12 -41°; hydrogen bond O6-H···O1 1.69 Å | 0.00 |
| 2 | O1-C2-C3-C4 -8°; C3-C4-C5-O6 -143°; C4-C5-O6-H12 177° | 10.41 |
| 3 | O1-C2-C3-C4 178°; C3-C4-C5-O6 -142°; C4-C5-O6-H12 180° | 12.00 |
| 4 | O1-C2-C3-C4 180°; C3-C4-C5-O6 11°; C4-C5-O6-H12 177° | 15.42 |
| 5 | O1-C2-C3-C4 17°; C3-C4-C5-O6 -78°; C4-C5-O6-H12 80°; hydrogen bond O6-H···O1 2.07 Å | 20.81 |